Conformers (computed, isolated molecules, atoms numbered as in the SMILES, hydrogens last, ±0.1 kcal/mol)

O=C(CF)O/N=C/CF:

| conformer | shape | relative energy (kcal/mol) |
| --- | --- | --- |
| 1 | O1-C2-C3-F4 0°; O1-C2-O5-N6 -179°; C2-O5-N6-C7 -178°; N6-C7-C8-F9 -125° | 0.00 |
| 2 | O1-C2-C3-F4 178°; O1-C2-O5-N6 1°; C2-O5-N6-C7 -179°; N6-C7-C8-F9 128° | 0.23 |
| 3 | O1-C2-C3-F4 2°; O1-C2-O5-N6 2°; C2-O5-N6-C7 -177°; N6-C7-C8-F9 129° | 0.40 |
| 4 | O1-C2-C3-F4 0°; O1-C2-O5-N6 180°; C2-O5-N6-C7 180°; N6-C7-C8-F9 0° | 1.22 |

O=C(CO)O/N=C/C(F)(F)F:

| conformer | shape | relative energy (kcal/mol) |
| --- | --- | --- |
| 1 | O1-C2-C3-O4 0°; C2-C3-O4-H14 0°; O1-C2-O5-N6 -180°; C2-O5-N6-C7 -179°; N6-C7-C8-F9 122°; hydrogen bond O4-H···O1 2.07 Å | 0.00 |
| 2 | O1-C2-C3-O4 -2°; C2-C3-O4-H14 2°; O1-C2-O5-N6 -2°; C2-O5-N6-C7 178°; N6-C7-C8-F9 -121°; hydrogen bond O4-H···O1 2.11 Å | 0.66 |
| 3 | O1-C2-C3-O4 122°; C2-C3-O4-H14 75°; O1-C2-O5-N6 174°; C2-O5-N6-C7 -177°; N6-C7-C8-F9 123°; hydrogen bond O4-H···N6 2.17 Å | 2.63 |
| 4 | O1-C2-C3-O4 165°; C2-C3-O4-H14 58°; O1-C2-O5-N6 4°; C2-O5-N6-C7 -170°; N6-C7-C8-F9 123° | 3.76 |
| 5 | O1-C2-C3-O4 0°; C2-C3-O4-H14 -180°; O1-C2-O5-N6 -180°; C2-O5-N6-C7 180°; N6-C7-C8-F9 121° | 4.43 |

O=C(CO)O/N=C\C(F)(F)F:

| conformer | shape | relative energy (kcal/mol) |
| --- | --- | --- |
| 1 | O1-C2-C3-O4 -2°; C2-C3-O4-H14 3°; O1-C2-O5-N6 -2°; C2-O5-N6-C7 177°; N6-C7-C8-F9 -60°; hydrogen bond O4-H···O1 2.12 Å | 0.00 |
| 2 | O1-C2-C3-O4 0°; C2-C3-O4-H14 0°; O1-C2-O5-N6 180°; C2-O5-N6-C7 179°; N6-C7-C8-F9 -180°; hydrogen bond O4-H···O1 2.07 Å | 0.24 |
| 3 | O1-C2-C3-O4 149°; C2-C3-O4-H14 56°; O1-C2-O5-N6 -2°; C2-O5-N6-C7 177°; N6-C7-C8-F9 180° | 2.49 |
| 4 | O1-C2-C3-O4 121°; C2-C3-O4-H14 73°; O1-C2-O5-N6 174°; C2-O5-N6-C7 -176°; N6-C7-C8-F9 62°; hydrogen bond O4-H···N6 2.16 Å | 3.24 |

O=C(CO)O/N=C/O:

| conformer | shape | relative energy (kcal/mol) |
| --- | --- | --- |
| 1 | O1-C2-C3-O4 1°; C2-C3-O4-H11 -1°; O1-C2-O5-N6 180°; C2-O5-N6-C7 178°; N6-C7-O8-H13 -1°; hydrogen bond O4-H···O1 2.05 Å | 0.00 |
| 2 | O1-C2-C3-O4 -1°; C2-C3-O4-H11 2°; O1-C2-O5-N6 -1°; C2-O5-N6-C7 177°; N6-C7-O8-H13 0°; hydrogen bond O4-H···O1 2.08 Å | 0.01 |
| 3 | O1-C2-C3-O4 122°; C2-C3-O4-H11 67°; O1-C2-O5-N6 174°; C2-O5-N6-C7 -171°; N6-C7-O8-H13 -1°; hydrogen bond O4-H···N6 2.09 Å | 3.27 |
| 4 | O1-C2-C3-O4 0°; C2-C3-O4-H11 1°; O1-C2-O5-N6 -180°; C2-O5-N6-C7 -178°; N6-C7-O8-H13 -180°; hydrogen bond O4-H···O1 2.05 Å | 3.52 |

O=C(CO)O/N=C\O:

| conformer | shape | relative energy (kcal/mol) |
| --- | --- | --- |
| 1 | O1-C2-C3-O4 0°; C2-C3-O4-H11 0°; O1-C2-O5-N6 -180°; C2-O5-N6-C7 178°; N6-C7-O8-H13 0°; hydrogen bond O4-H···O1 2.06 Å | 0.00 |
| 2 | O1-C2-C3-O4 -2°; C2-C3-O4-H11 2°; O1-C2-O5-N6 -1°; C2-O5-N6-C7 178°; N6-C7-O8-H13 0°; hydrogen bond O4-H···O1 2.09 Å | 1.62 |
| 3 | O1-C2-C3-O4 123°; C2-C3-O4-H11 69°; O1-C2-O5-N6 173°; C2-O5-N6-C7 -175°; N6-C7-O8-H13 0°; hydrogen bond O4-H···N6 2.08 Å | 2.31 |
| 4 | O1-C2-C3-O4 -175°; C2-C3-O4-H11 -65°; O1-C2-O5-N6 -5°; C2-O5-N6-C7 154°; N6-C7-O8-H13 -2° | 4.27 |

O=C(CO)O/N=C/OC(F)(F)F:

| conformer | shape | relative energy (kcal/mol) |
| --- | --- | --- |
| 1 | O1-C2-C3-O4 1°; C2-C3-O4-H15 -2°; O1-C2-O5-N6 180°; C2-O5-N6-C7 178°; N6-C7-O8-C9 -1°; hydrogen bond O4-H···O1 2.06 Å | 0.00 |
| 2 | O1-C2-C3-O4 0°; C2-C3-O4-H15 1°; O1-C2-O5-N6 -180°; C2-O5-N6-C7 -179°; N6-C7-O8-C9 -179°; hydrogen bond O4-H···O1 2.07 Å | 0.27 |
| 3 | O1-C2-C3-O4 -1°; C2-C3-O4-H15 1°; O1-C2-O5-N6 -180°; C2-O5-N6-C7 -176°; N6-C7-O8-C9 -171°; hydrogen bond O4-H···O1 2.06 Å | 0.31 |
| 4 | O1-C2-C3-O4 1°; C2-C3-O4-H15 -2°; O1-C2-O5-N6 1°; C2-O5-N6-C7 -178°; N6-C7-O8-C9 -1°; hydrogen bond O4-H···O1 2.10 Å | 0.65 |
| 5 | O1-C2-C3-O4 -3°; C2-C3-O4-H15 4°; O1-C2-O5-N6 -1°; C2-O5-N6-C7 177°; N6-C7-O8-C9 -179°; hydrogen bond O4-H···O1 2.11 Å | 0.87 |